Reaction enthalpies from bond strengths (calculated, gas phase, 298.15 K, bond dissociation enthalpies in kcal/mol, ±0.5 kcal/mol):

O=C(CBr)CC(O)S + bromine (BrBr) -> OC(S)CBr + O=C(Br)CBr
Broken: C-C in O=C(CBr)CC(O)S 83.0, Br-Br in bromine (BrBr) 46.0
Formed: C-Br in OC(S)CBr 69.7, C-Br in O=C(Br)CBr 65.8
ΔH = 129.0 - 135.5 = -6.5 kcal/mol

CC(=O)CC(C)=NO + hydrogen chloride (Cl) -> CC(CC(=O)CCl)=NO + hydrogen ([H][H])
Broken: C-H in CC(=O)CC(C)=NO 96.0, Cl-H in hydrogen chloride (Cl) 103.0
Formed: C-Cl in CC(CC(=O)CCl)=NO 76.0, H-H in hydrogen ([H][H]) 104.1
ΔH = 199.0 - 180.1 = 18.9 kcal/mol

C=C=CC + chlorine (ClCl) -> CC=C=CCl + hydrogen chloride (Cl)
Broken: C-H in C=C=CC 89.8, Cl-Cl in chlorine (ClCl) 57.8
Formed: C-Cl in CC=C=CCl 71.1, H-Cl in hydrogen chloride (Cl) 103.0
ΔH = 147.6 - 174.1 = -26.5 kcal/mol

C=CCC(=O)CCO + hydrogen peroxide (OO) -> C=C(O)CC(=O)CCO + water (O)
Broken: C-H in C=CCC(=O)CCO 108.6, O-O in hydrogen peroxide (OO) 50.1
Formed: C-O in C=C(O)CC(=O)CCO 110.1, H-O in water (O) 118.6
ΔH = 158.7 - 228.7 = -70.0 kcal/mol

FC(Cl)c1ccco1 + chlorine (ClCl) -> FC(Cl)c1ccc(Cl)o1 + hydrogen chloride (Cl)
Broken: C-H in FC(Cl)c1ccco1 120.3, Cl-Cl in chlorine (ClCl) 57.8
Formed: C-Cl in FC(Cl)c1ccc(Cl)o1 101.1, H-Cl in hydrogen chloride (Cl) 103.0
ΔH = 178.1 - 204.1 = -26.0 kcal/mol